# Calculated acidities (isolated molecules, 298.15 K, machine-learned potential, ±2 kJ/mol)

## COC(=O)C1(NO)CC1

ion formed: atom | deprotonation enthalpy (kJ/mol)
- COC(=O)C1(N[O-])CC1: O | 1565.2
- COC(=O)C1([N-]O)CC1: N | 1588.7

## COC(=O)C1CC1N

- COC(=O)[C-]1CC1N: C | 1596.5

## COC(=O)C1CC1NO

- COC(=O)C1CC1N[O-]: O | 1542.2
- COC(=O)[C-]1CC1NO: C | 1557.5

## COC(=O)C1CCSC1

- COC(=O)[C-]1CCSC1: C | 1523.1